Computed forces (±0.014 nN), one bond to hydrogen stretched or pressed. Atoms in the order of the SMILES, hydrogens last

molecule	bond	relaxed length (pm)	length (pm)	force on H, away from its neighbour (nN)	energy above the relaxed shape (zJ)
CO[C@@](O)(CCl)[S@@](C)=O	C1–H11	108.8	141.4	-7.195	158